# Proton affinities, calculated (gas phase, 298.15 K, ±0.02 eV)

## CC1CSCS1

| ion formed | atom | proton affinity (eV) |
| --- | --- | --- |
| CC1CSC[SH+]1 | S | 8.640 |
| CC1C[SH+]CS1 | S | 8.588 |

## CN(C)C1COC1=O

| ion formed | atom | proton affinity (eV) |
| --- | --- | --- |
| C[NH+](C)C1COC1=O | N | 9.301 |
| CN(C)C1COC1=[OH+] | O | 8.356 |

## C#CCCCCS

| ion formed | atom | proton affinity (eV) |
| --- | --- | --- |
| C#CCCCC[SH2+] | S | 8.323 |

## O=C1CCC(F)CC1O

| ion formed | atom | proton affinity (eV) |
| --- | --- | --- |
| OC1CC(F)CCC1=[OH+] | O | 8.657 |
| O=C1CCC(F)CC1[OH2+] | O | 8.214 |

## Fc1nccs1

| ion formed | atom | proton affinity (eV) |
| --- | --- | --- |
| Fc1[nH+]ccs1 | N | 8.913 |

## O=[N+]([O-])c1cc(O)no1

| ion formed | atom | proton affinity (eV) |
| --- | --- | --- |
| O=[N+]([O-])c1cc(O)[nH+]o1 | N | 8.180 |
| O=[N+]([O-])c1cc([OH2+])no1 | O | 6.422 |